**Conformers (computed, gas phase, atoms numbered as in the SMILES, hydrogens last, from a machine-learned potential, ±0.1 kcal/mol)**

C[S@@](=O)CC(=O)CC(O)O

conformer  shape                                                                                                                                                       ΔE (kcal/mol)
1          C1-S2-C4-C5 -57°; S2-C4-C5-O6 102°; C4-C5-C7-C8 126°; C5-C7-C8-O9 -57°; C7-C8-O9-H19 -39°; hydrogen bond O9-H···O3 1.88 Å                                   0.00
2          C1-S2-C4-C5 -68°; S2-C4-C5-O6 71°; C4-C5-C7-C8 58°; C5-C7-C8-O9 -69°; C7-C8-O9-H19 171°; hydrogen bond O10-H···O3 1.78 Å                                    0.82
3          C1-S2-C4-C5 -58°; S2-C4-C5-O6 101°; C4-C5-C7-C8 128°; C5-C7-C8-O9 -54°; C7-C8-O9-H19 -40°; hydrogen bond O9-H···O3 1.89 Å; hydrogen bond O10-H···O6 2.08 Å  1.01
4          C1-S2-C4-C5 -44°; S2-C4-C5-O6 110°; C4-C5-C7-C8 156°; C5-C7-C8-O9 -66°; C7-C8-O9-H19 174°; hydrogen bond O10-H···O6 1.97 Å                                  1.42
5          C1-S2-C4-C5 -55°; S2-C4-C5-O6 100°; C4-C5-C7-C8 -39°; C5-C7-C8-O9 77°; C7-C8-O9-H19 0°; hydrogen bond O9-H···O3 1.79 Å                                      1.57

CCC[C@@H]1CNCC[C@@]1(C)N

conformer  shape                                                                                                                ΔE (kcal/mol)
1          C1-C2-C3-C4 -177°; C2-C3-C4-C5 -73°; C8-C9-N11-H30 51°; C3 on C4 equatorial; C10 on C9 axial; N11 on C9 equatorial   0.00
2          C1-C2-C3-C4 -172°; C2-C3-C4-C5 -55°; C8-C9-N11-H30 -179°; C3 on C4 axial; C10 on C9 equatorial; N11 on C9 axial      0.85
3          C1-C2-C3-C4 -174°; C2-C3-C4-C5 -67°; C8-C9-N11-H30 -53°; C3 on C4 equatorial; C10 on C9 axial; N11 on C9 equatorial  0.88
4          C1-C2-C3-C4 -70°; C2-C3-C4-C5 -78°; C8-C9-N11-H30 -61°; C3 on C4 equatorial; C10 on C9 axial; N11 on C9 equatorial   1.10
5          C1-C2-C3-C4 -171°; C2-C3-C4-C5 -56°; C8-C9-N11-H30 65°; C3 on C4 axial; C10 on C9 equatorial; N11 on C9 axial        1.36

CCC[C@@H]1CNCC[C@]1(C)N

conformer  shape                                                                                                                ΔE (kcal/mol)
1          C1-C2-C3-C4 -174°; C2-C3-C4-C5 -67°; C8-C9-N11-H30 173°; C3 on C4 equatorial; C10 on C9 equatorial; N11 on C9 axial  0.00
2          C1-C2-C3-C4 -58°; C2-C3-C4-C5 -60°; C8-C9-N11-H30 -67°; C3 on C4 equatorial; C10 on C9 equatorial; N11 on C9 axial   0.61
3          C1-C2-C3-C4 -172°; C2-C3-C4-C5 -57°; C8-C9-N11-H30 -50°; C3 on C4 axial; C10 on C9 axial; N11 on C9 equatorial       1.29
4          C1-C2-C3-C4 -180°; C2-C3-C4-C5 -130°; C8-C9-N11-H30 65°; C3 on C4 equatorial; C10 on C9 equatorial; N11 on C9 axial  1.32
5          C1-C2-C3-C4 -57°; C2-C3-C4-C5 -53°; C8-C9-N11-H30 -179°; C3 on C4 axial; C10 on C9 axial; N11 on C9 equatorial       1.82

c1ccc2c(OC[C@@H]3CC[C@@H]4CCCC[C@@H]4C3)coc2c1

conformer  shape                                                   ΔE (kcal/mol)
1          C4-C5-O6-C7 -180°; C5-O6-C7-C8 78°; O6-C7-C8-C9 -174°   0.00
2          C4-C5-O6-C7 -179°; C5-O6-C7-C8 -180°; O6-C7-C8-C9 -66°  1.27
3          C4-C5-O6-C7 -179°; C5-O6-C7-C8 -179°; O6-C7-C8-C9 59°   1.43
4          C4-C5-O6-C7 -178°; C5-O6-C7-C8 179°; O6-C7-C8-C9 -180°  1.53
5          C4-C5-O6-C7 172°; C5-O6-C7-C8 108°; O6-C7-C8-C9 -63°    2.15

c1ccc2c(OC[C@@H]3CC[C@@H]4CCCC[C@H]4C3)coc2c1

conformer  shape                                                                                                                                                              ΔE (kcal/mol)
1          C4-C5-O6-C7 -180°; C5-O6-C7-C8 179°; O6-C7-C8-C9 -61°; C7 on C8 axial; C12 on C11 equatorial; C15 on C16 equatorial; C10 on C11 equatorial; C17 on C16 equatorial  0.00
2          C4-C5-O6-C7 180°; C5-O6-C7-C8 -178°; O6-C7-C8-C9 64°; C7 on C8 axial; C12 on C11 equatorial; C15 on C16 equatorial; C10 on C11 equatorial; C17 on C16 equatorial   1.09
3          C4-C5-O6-C7 176°; C5-O6-C7-C8 -79°; O6-C7-C8-C9 -61°; C7 on C8 axial; C12 on C11 equatorial; C15 on C16 equatorial; C10 on C11 equatorial; C17 on C16 equatorial   1.09
4          C4-C5-O6-C7 -178°; C5-O6-C7-C8 76°; O6-C7-C8-C9 179°; C7 on C8 axial; C12 on C11 equatorial; C15 on C16 equatorial; C10 on C11 equatorial; C17 on C16 equatorial   1.10
5          C4-C5-O6-C7 68°; C5-O6-C7-C8 176°; O6-C7-C8-C9 -62°; C7 on C8 axial; C12 on C11 equatorial; C15 on C16 equatorial; C10 on C11 equatorial; C17 on C16 equatorial    2.62

c1ccc2c(OC[C@@H]3CC[C@H]4CCCC[C@@H]4C3)coc2c1

conformer  shape                                                                                                                                                                    ΔE (kcal/mol)
1          C4-C5-O6-C7 178°; C5-O6-C7-C8 -179°; O6-C7-C8-C9 -176°; C7 on C8 equatorial; C12 on C11 equatorial; C15 on C16 equatorial; C10 on C11 equatorial; C17 on C16 equatorial  0.00
2          C4-C5-O6-C7 180°; C5-O6-C7-C8 180°; O6-C7-C8-C9 62°; C7 on C8 equatorial; C12 on C11 equatorial; C15 on C16 equatorial; C10 on C11 equatorial; C17 on C16 equatorial     0.25
3          C4-C5-O6-C7 -179°; C5-O6-C7-C8 -79°; O6-C7-C8-C9 -60°; C7 on C8 equatorial; C12 on C11 equatorial; C15 on C16 equatorial; C10 on C11 equatorial; C17 on C16 equatorial   0.85
4          C4-C5-O6-C7 175°; C5-O6-C7-C8 104°; O6-C7-C8-C9 -64°; C7 on C8 equatorial; C12 on C11 equatorial; C15 on C16 equatorial; C10 on C11 equatorial; C17 on C16 equatorial    2.25
5          C4-C5-O6-C7 74°; C5-O6-C7-C8 -166°; O6-C7-C8-C9 -172°; C7 on C8 equatorial; C12 on C11 equatorial; C15 on C16 equatorial; C10 on C11 equatorial; C17 on C16 equatorial   2.34